Reaction enthalpies from bond strengths (computed, gas phase, 298.15 K, bond dissociation enthalpies in kJ/mol, machine-learned potential, ±3 kJ/mol):

CC(=O)OCC(=O)c1cccc(C(C)C)c1 + hydrogen chloride, Cl → CC(=O)OCC(=O)c1cccc(C(C)CCl)c1 + hydrogen, [H][H]: ΔH 66 kJ/mol
  broken: C-H in CC(=O)OCC(=O)c1cccc(C(C)C)c1 425, Cl-H in hydrogen chloride, Cl 431
  formed: C-Cl in CC(=O)OCC(=O)c1cccc(C(C)CCl)c1 355, H-H in hydrogen, [H][H] 435